Tautomers (computed, gas phase, 298.15 K, from a machine-learned potential, ±0.5 kcal/mol):

| tautomer A | tautomer B | ΔH (A to B) (kcal/mol) | ΔG (A to B) (kcal/mol) | B at equilibrium (%) |
| --- | --- | --- | --- | --- |
| COOC(O)=Cc1ccco1 | COOC(=O)Cc1ccco1 | -15.7 | -16.0 | >99 |
| COOC(O)=Cc1ccncc1 | COOC(=O)Cc1ccncc1 | -17.7 | -17.5 | >99 |
| COOC(=O)C=C1C=CNC=C1 | COOC(=O)Cc1ccncc1 | -10.8 | -11.0 | >99 |
| C=C(O)OOC | COOC(C)=O | -23.5 | -23.9 | >99 |
| C#CC=C(O)OO[N+](=O)[O-] | C#CCC(=O)OO[N+](=O)[O-] | -16.4 | -16.6 | >99 |